Bonds broken and formed (computed, gas phase, 298.15 K, bond dissociation enthalpies in kJ/mol, machine-learned potential, ±2 kJ/mol)

CC(CCF)C(N)=O + BrBr (bromine) → FCBr + CC(CBr)C(N)=O
Broken: C-C in CC(CCF)C(N)=O 392.5, Br-Br in BrBr (bromine) 192.5
Formed: C-Br in FCBr 291.9, C-Br in CC(CBr)C(N)=O 301.7
ΔH = 585.0 - 593.6 = -8.6 kJ/mol

COCOC(=O)CBr + [H][H] (hydrogen) → Br (hydrogen bromide) + COCOC(C)=O
Broken: Br-C in COCOC(=O)CBr 266.3, H-H in [H][H] (hydrogen) 435.4
Formed: Br-H in Br (hydrogen bromide) 364.7, C-H in COCOC(C)=O 412.2
ΔH = 701.7 - 776.9 = -75.2 kJ/mol

CSc1cccc(O)c1 + C (methane) → COc1cccc(SC)c1 + [H][H] (hydrogen)
Broken: O-H in CSc1cccc(O)c1 363.7, C-H in C (methane) 438.0
Formed: O-C in COc1cccc(SC)c1 269.0, H-H in [H][H] (hydrogen) 435.4
ΔH = 801.7 - 704.4 = 97.3 kJ/mol